Conformers (calculated, gas phase, atoms numbered as in the SMILES, hydrogens last, from a machine-learned potential, ±0.004 eV):

C=CN1CCN(OC)CC1:

conformer,shape,ΔE (eV)
1,C1-C2-N3-C4 143°; C5-N6-O7-C8 -119°,0.000
2,C1-C2-N3-C4 144°; C5-N6-O7-C8 60°,0.231
3,C1-C2-N3-C4 -11°; C5-N6-O7-C8 -139°,0.300
4,C1-C2-N3-C4 155°; C5-N6-O7-C8 140°,0.306

C=CN1CCN(c2ccccc2)CC1:

conformer,shape,ΔE (eV)
1,C1-C2-N3-C4 11°; C5-N6-C7-C8 175°,0.000
2,C1-C2-N3-C4 -11°; C5-N6-C7-C8 -154°,0.006
3,C1-C2-N3-C4 159°; C5-N6-C7-C8 -31°,0.052